**Conformers, calculated (gas phase, atoms numbered as in the SMILES, hydrogens last, machine-learned potential, ±0.4 kJ/mol)**

**C=C[C@H]1CC[C@H](OC(F)(F)F)S1**

conformer: shape, relative energy (kJ/mol)
1: C1-C2-C3-C4 126°; C5-C6-O7-C8 106°; C6-O7-C8-F9 -178°, 0.0
2: C1-C2-C3-C4 125°; C5-C6-O7-C8 153°; C6-O7-C8-F9 55°, 0.5
3: C1-C2-C3-C4 -113°; C5-C6-O7-C8 104°; C6-O7-C8-F9 -58°, 1.4
4: C1-C2-C3-C4 6°; C5-C6-O7-C8 104°; C6-O7-C8-F9 63°, 4.5
5: C1-C2-C3-C4 -115°; C5-C6-O7-C8 153°; C6-O7-C8-F9 175°, 7.0

**C=C/C=C/N(C)CS**

1: C1-C2-C3-C4 180°; C3-C4-N5-C6 -7°; C4-N5-C7-S8 78°; N5-C7-S8-H19 -66°, 0.0
2: C1-C2-C3-C4 180°; C3-C4-N5-C6 155°; C4-N5-C7-S8 75°; N5-C7-S8-H19 -64°, 1.1
3: C1-C2-C3-C4 -180°; C3-C4-N5-C6 150°; C4-N5-C7-S8 72°; N5-C7-S8-H19 85°, 5.5
4: C1-C2-C3-C4 -179°; C3-C4-N5-C6 7°; C4-N5-C7-S8 -75°; N5-C7-S8-H19 -163°, 9.0
5: C1-C2-C3-C4 -31°; C3-C4-N5-C6 5°; C4-N5-C7-S8 -78°; N5-C7-S8-H19 66°, 10.8

**C=C/C=C\N(C)CS**

1: C1-C2-C3-C4 179°; C3-C4-N5-C6 158°; C4-N5-C7-S8 74°; N5-C7-S8-H19 -64°, 0.0
2: C1-C2-C3-C4 179°; C3-C4-N5-C6 3°; C4-N5-C7-S8 -80°; N5-C7-S8-H19 64°, 0.3
3: C1-C2-C3-C4 178°; C3-C4-N5-C6 5°; C4-N5-C7-S8 -78°; N5-C7-S8-H19 -76°, 3.2

**CCO[C@]1(C#N)CCCC[C@H]2[C@@H]1SC[C@H]2F**

1: C1-C2-O3-C4 168°; C2-O3-C4-C5 -60°, 0.0
2: C1-C2-O3-C4 -163°; C2-O3-C4-C5 60°, 3.8

**CCO[C@]1(C#N)CCCC[C@@H]2[C@@H](F)CS[C@H]21**

1: C1-C2-O3-C4 174°; C2-O3-C4-C5 43°, 0.0
2: C1-C2-O3-C4 171°; C2-O3-C4-C5 -62°, 2.9
3: C1-C2-O3-C4 -171°; C2-O3-C4-C5 57°, 3.0

**CCO[C@]1(C#N)CCCC[C@@H]2[C@@H](F)CS[C@@H]21**

1: C1-C2-O3-C4 167°; C2-O3-C4-C5 -62°, 0.0
2: C1-C2-O3-C4 165°; C2-O3-C4-C5 -61°, 6.7
3: C1-C2-O3-C4 -164°; C2-O3-C4-C5 62°, 8.3
4: C1-C2-O3-C4 169°; C2-O3-C4-C5 49°, 11.4
5: C1-C2-O3-C4 115°; C2-O3-C4-C5 58°, 14.4